# Effects of one substituent (computed, gas phase, 298.15 K, ±0.5 kcal/mol)

## Bond dissociation enthalpy

substituent,molecule,product,bond dissociation enthalpy (kcal/mol)
amino,NCOc1cccc(C(=O)O)c1,NCOc1[c]c(C(=O)O)ccc1 + [H],112.7
acetamido,CC(=O)NCOc1cccc(C(=O)O)c1,CC(=O)NCOc1[c]c(C(=O)O)ccc1 + [H],113.4
mercapto,O=C(O)c1cccc(OCS)c1,O=C(O)c1[c]c(OCS)ccc1 + [H],113.5
formyl,O=CCOc1cccc(C(=O)O)c1,O=CCOc1[c]c(C(=O)O)ccc1 + [H],113.7
benzyl,O=C(O)c1cccc(OCCc2ccccc2)c1,O=C(O)c1[c]c(OCCc2ccccc2)ccc1 + [H],113.7
carboxy,O=C(O)COc1cccc(C(=O)O)c1,O=C(O)COc1[c]c(C(=O)O)ccc1 + [H],113.7
phenyl,O=C(O)c1cccc(OCc2ccccc2)c1,O=C(O)c1[c]c(OCc2ccccc2)ccc1 + [H],113.8
nitro,O=C(O)c1cccc(OC[N+](=O)[O-])c1,O=C(O)c1[c]c(OC[N+](=O)[O-])ccc1 + [H],113.8
acetyl,CC(=O)COc1cccc(C(=O)O)c1,CC(=O)COc1[c]c(C(=O)O)ccc1 + [H],113.9
vinyl,C=CCOc1cccc(C(=O)O)c1,C=CCOc1[c]c(C(=O)O)ccc1 + [H],113.9
methyl,CCOc1cccc(C(=O)O)c1,CCOc1[c]c(C(=O)O)ccc1 + [H],114.0
bromo,O=C(O)c1cccc(OCBr)c1,O=C(O)c1[c]c(OCBr)ccc1 + [H],114.0
H,COc1cccc(C(=O)O)c1,COc1[c]c(C(=O)O)ccc1 + [H],114.1
tert-butyl,CC(C)(C)COc1cccc(C(=O)O)c1,CC(C)(C)COc1[c]c(C(=O)O)ccc1 + [H],114.1
methylsulfonyl,CS(=O)(=O)COc1cccc(C(=O)O)c1,CS(=O)(=O)COc1[c]c(C(=O)O)ccc1 + [H],114.1
chloro,O=C(O)c1cccc(OCCl)c1,O=C(O)c1[c]c(OCCl)ccc1 + [H],114.1
hydroxymethyl,O=C(O)c1cccc(OCCO)c1,O=C(O)c1[c]c(OCCO)ccc1 + [H],114.2
trifluoromethyl,O=C(O)c1cccc(OCC(F)(F)F)c1,O=C(O)c1[c]c(OCC(F)(F)F)ccc1 + [H],114.2
carbamoyl,NC(=O)COc1cccc(C(=O)O)c1,NC(=O)COc1[c]c(C(=O)O)ccc1 + [H],114.3
methoxy,COCOc1cccc(C(=O)O)c1,COCOc1[c]c(C(=O)O)ccc1 + [H],114.4

substituent,molecule,product,bond dissociation enthalpy (kcal/mol)
methylthio,CSc1cccc(C)c1,CSc1c[c]cc(C)c1 + [H],111.3
dimethylphosphino,Cc1cccc(P(C)C)c1,Cc1c[c]cc(P(C)C)c1 + [H],112.0
silyl,Cc1cccc([SiH3])c1,Cc1c[c]cc([SiH3])c1 + [H],112.2
isopropyl,Cc1cccc(C(C)C)c1,Cc1c[c]cc(C(C)C)c1 + [H],112.2
cyclobutyl,Cc1cccc(C2CCC2)c1,Cc1c[c]cc(C2CCC2)c1 + [H],112.3
benzyl,Cc1cccc(Cc2ccccc2)c1,Cc1c[c]cc(Cc2ccccc2)c1 + [H],112.3
methoxymethyl,COCc1cccc(C)c1,COCc1c[c]cc(C)c1 + [H],112.4
4-methylphenyl,Cc1ccc(-c2cccc(C)c2)cc1,Cc1ccc(-c2c[c]cc(C)c2)cc1 + [H],112.4
mercapto,Cc1cccc(S)c1,Cc1c[c]cc(S)c1 + [H],112.4
H,Cc1ccccc1 (toluene),Cc1c[c]ccc1 + [H],112.4
phenyl,Cc1cccc(-c2ccccc2)c1,Cc1c[c]cc(-c2ccccc2)c1 + [H],112.5
hydroxymethyl,Cc1cccc(CO)c1,Cc1c[c]cc(CO)c1 + [H],112.5
4-pyridyl,Cc1cccc(-c2ccncc2)c1,Cc1c[c]cc(-c2ccncc2)c1 + [H],112.6
acetamido,CC(=O)Nc1cccc(C)c1,CC(=O)Nc1c[c]cc(C)c1 + [H],112.6
4-(trifluoromethyl)phenyl,Cc1cccc(-c2ccc(C(F)(F)F)cc2)c1,Cc1c[c]cc(-c2ccc(C(F)(F)F)cc2)c1 + [H],112.7
chloro,Cc1cccc(Cl)c1,Cc1c[c]cc(Cl)c1 + [H],112.7
4-nitrophenyl,Cc1cccc(-c2ccc([N+](=O)[O-])cc2)c1,Cc1c[c]cc(-c2ccc([N+](=O)[O-])cc2)c1 + [H],112.7
fluoro,Cc1cccc(F)c1,Cc1c[c]cc(F)c1 + [H],112.8
carboxy,Cc1cccc(C(=O)O)c1,Cc1c[c]cc(C(=O)O)c1 + [H],112.9
cyano,Cc1cccc(C#N)c1,Cc1c[c]cc(C#N)c1 + [H],113.2

## Deprotonation enthalpy

substituent,molecule,product,deprotonation enthalpy (kcal/mol)
nitro,O=C1CC([N+](=O)[O-])CO1,O=C1C[C-]([N+](=O)[O-])CO1,339.6
formyl,O=CC1COC(=O)C1,O=C[C-]1COC(=O)C1,348.4
acetyl,CC(=O)C1COC(=O)C1,CC(=O)[C-]1COC(=O)C1,351.9
methylsulfonyl,CS(=O)(=O)C1COC(=O)C1,CS(=O)(=O)[C-]1COC(=O)C1,352.4
carboxy,O=C1CC(C(=O)O)CO1,O=C1C[C-](C(=O)O)CO1,352.8
methoxycarbonyl,COC(=O)C1COC(=O)C1,COC(=O)[C-]1COC(=O)C1,356.1
cyano,N#CC1COC(=O)C1,N#C[C-]1COC(=O)C1,356.4
carbamoyl,NC(=O)C1COC(=O)C1,NC(=O)[C-]1COC(=O)C1,359.5